# Calculated bonds broken and formed (isolated molecules, 298.15 K, bond dissociation enthalpies in kJ/mol, machine-learned potential, ±2 kJ/mol)

C=CCc1nccc(CO)n1 + chlorine (ClCl) → C=CCc1ncc(Cl)c(CO)n1 + hydrogen chloride (Cl); broken C-H in C=CCc1nccc(CO)n1 480, Cl-Cl in chlorine (ClCl) 242; formed C-Cl in C=CCc1ncc(Cl)c(CO)n1 408, H-Cl in hydrogen chloride (Cl) 431; ΔH 722 - 839 = -117 kJ/mol

CCc1ccncc1OC + chlorine (ClCl) → hydrogen chloride (Cl) + COc1cnccc1CCCl; broken H-C in CCc1ccncc1OC 427, Cl-Cl in chlorine (ClCl) 242; formed H-Cl in hydrogen chloride (Cl) 431, C-Cl in COc1cnccc1CCCl 358; ΔH 669 - 789 = -120 kJ/mol